Reaction enthalpies from bond strengths (calculated, isolated molecules, 298.15 K, bond dissociation enthalpies in kJ/mol, ±2 kJ/mol)

CC(C)(C)C(=O)Cc1ccc(Cl)cc1 + hydrogen sulfide, S -> CC(C)(C)C(=O)S + Cc1ccc(Cl)cc1
Broken: C-C in CC(C)(C)C(=O)Cc1ccc(Cl)cc1 290.6, S-H in hydrogen sulfide, S 380.5
Formed: C-S in CC(C)(C)C(=O)S 307.7, C-H in Cc1ccc(Cl)cc1 373.9
ΔH = 671.1 - 681.6 = -10.5 kJ/mol

OB(O)C(Br)CCCl + hydrogen peroxide, OO -> OCCl + OCC(Br)B(O)O
Broken: C-C in OB(O)C(Br)CCCl 365.3, O-O in hydrogen peroxide, OO 209.5
Formed: C-O in OCCl 395.7, C-O in OCC(Br)B(O)O 397.1
ΔH = 574.8 - 792.8 = -218.0 kJ/mol